**Torsional energies of C[C@@](O)(S)C#N, calculated (gas phase, the rest relaxed at each angle, atoms numbered as in the SMILES, hydrogens last, ±0.004 eV)**

C1-C2-O3-H10 angle (degrees)  relative energy (eV)
-150                          0.063
-120                          0.145
-90                           0.156
-60                           0.135
-30                           0.152
0                             0.184
30                            0.172
60                            0.141
90                            0.127
120                           0.097
150                           0.025
180                           0.000